# Tautomers (calculated, gas phase, 298.15 K, from a machine-learned potential, ±1.5 kJ/mol)

| tautomer A | tautomer B | ΔH (A to B) (kJ/mol) | ΔG (A to B) (kJ/mol) |
| --- | --- | --- | --- |
| C#CC(=N)CCl | C#CC(N)=CCl | -7 | -6 |
| CC(CC[N+](=O)[O-])C1CC1 | CC(CC=[N+]([O-])O)C1CC1 | 49 | 47 |